**Geometry (calculated, isolated molecules, Å, at the energy minimum)**

CC(C)(C)[C@@H]1C(=O)OC[C@@H]1OC(F)(F)F, C9H13F3O3

28
CC(C)(C)[C@@H]1C(=O)OC[C@@H]1OC(F)(F)F
C -0.6382 -0.8664 1.7462
C -0.0651 -1.2610 0.3856
C -0.6408 -2.6229 -0.0123
C 1.4571 -1.3785 0.4753
C -0.5303 -0.2308 -0.6608
C 0.0898 -0.3250 -2.0503
O 0.5605 -1.2732 -2.6027
O 0.0080 0.8907 -2.6524
C -0.6153 1.8369 -1.7785
C -0.4542 1.2635 -0.3776
O 0.8512 1.5845 0.1399
C 0.9226 2.6943 0.8851
F 2.1824 2.8921 1.2157
F 0.2011 2.6015 2.0092
F 0.4750 3.7822 0.2434
H -0.4103 -1.6412 2.4782
H -1.7247 -0.7634 1.6999
H -0.2168 0.0694 2.1100
H -0.3412 -3.3748 0.7180
H -0.2806 -2.9287 -0.9922
H -1.7321 -2.5930 -0.0344
H 1.9187 -0.4489 0.7967
H 1.7078 -2.1522 1.2021
H 1.8824 -1.6686 -0.4837
H -1.5995 -0.4148 -0.8337
H -0.1204 2.7925 -1.9066
H -1.6715 1.9259 -2.0371
H -1.2154 1.6099 0.3173

Rotational constants (GHz): 0.893, 0.468, 0.371

Cc1cccc(CCC(F)(F)F)c1, C10H11F3

24
Cc1cccc(CCC(F)(F)F)c1
C -2.1711 2.7873 0.4683
C -1.0301 1.8621 0.7853
C -0.0397 2.2327 1.6936
C 0.9903 1.3560 2.0143
C 1.0446 0.0973 1.4278
C 0.0685 -0.2928 0.5129
C 0.1486 -1.6324 -0.1674
C 0.9535 -1.5374 -1.4625
C 1.0685 -2.8578 -2.1695
F -0.1315 -3.3570 -2.4987
F 1.6807 -3.7801 -1.4131
F 1.7729 -2.7483 -3.3028
C -0.9572 0.5977 0.2022
H -2.5182 2.6480 -0.5539
H -3.0151 2.5987 1.1329
H -1.8783 3.8281 0.5921
H -0.0779 3.2114 2.1537
H 1.7499 1.6536 2.7234
H 1.8449 -0.5864 1.6813
H 0.6190 -2.3575 0.4966
H -0.8537 -1.9968 -0.3921
H 0.4871 -0.8376 -2.1550
H 1.9649 -1.1859 -1.2625
H -1.7207 0.2972 -0.5069

Rotational constants (GHz): 1.825, 0.328, 0.301

COCC(=O)/C=C/c1ccc(F)cc1, C11H11FO2

25
COCC(=O)/C=C/c1ccc(F)cc1
C 3.4818 0.1201 -2.9897
O 2.2800 0.0918 -2.2518
C 1.1672 0.3031 -3.0828
C -0.1320 0.2603 -2.3012
O -1.1745 0.3735 -2.9169
C -0.0677 0.0928 -0.8359
C -1.2055 0.0684 -0.1238
C -1.3304 -0.0802 1.3226
C -0.2239 -0.2123 2.1715
C -0.3874 -0.3483 3.5400
C -1.6730 -0.3525 4.0586
F -1.8325 -0.4858 5.3834
C -2.7922 -0.2258 3.2589
C -2.6086 -0.0899 1.8887
H 3.6196 1.0891 -3.4777
H 3.4904 -0.6628 -3.7533
H 4.2951 -0.0501 -2.2913
H 1.1066 -0.4599 -3.8669
H 1.2224 1.2805 -3.5766
H 0.9101 -0.0017 -0.3897
H -2.1319 0.1725 -0.6792
H 0.7756 -0.2077 1.7611
H 0.4569 -0.4516 4.2049
H -3.7755 -0.2349 3.7041
H -3.4706 0.0114 1.2433

Rotational constants (GHz): 1.698, 0.246, 0.215